Proton affinities, computed (isolated molecules, 298.15 K, ±0.5 kcal/mol)

CC(=O)OCN(C)C:

ion formed: atom | proton affinity (kcal/mol)
CC(=O)OC[NH+](C)C: N | 225.7

[N-]=[N+]=NC=CCO:

[N-]=[N+]=NC=CC[OH2+]: O | 195.9

CCC(CS(C)=O)=NC:

CCC(CS(C)=O)=[NH+]C: N | 233.9